Calculated positions (bohr), a relaxed molecule. Atoms in the order of the SMILES, hydrogens last

F[C@H]1N[C@@H]1c1cccs1:

Bonds of each atom but hydrogen, with their lengths:
F1: C2 2.574
C2: F1 2.574, N3 2.704, C4 2.788, H10 2.041
N3: C2 2.704, C4 2.810, H11 1.915
C4: C2 2.788, N3 2.810, C5 2.784, H12 2.046
C5: C4 2.784, C6 2.585, S9 3.249
C6: C5 2.585, C7 2.685, H13 2.041
C7: C6 2.685, C8 2.580, H14 2.039
C8: C7 2.580, S9 3.236, H15 2.035
S9: C5 3.249, C8 3.236

Aromatic bonds: C5:C6, C5:S9, C6:C7, C7:C8, C8:S9

{"atoms": ["F", "C", "N", "C", "C", "C", "C", "C", "S", "H", "H", "H", "H", "H", "H"],
 "positions": [[5.806, 3.011, -0.508], [3.992, 1.292, -1.124], [4.212, -1.175, -0.039], [2.211, 0.564, 0.894], [-0.414, -0.207, 0.381], [-2.592, 0.907, 1.216], [-4.796, -0.302, 0.272], [-4.234, -2.299, -1.261], [-1.042, -2.742, -1.551], [3.463, 1.424, -3.091], [5.685, -1.231, 1.183], [2.542, 1.501, 2.682], [-2.613, 2.529, 2.455], [-6.701, 0.278, 0.711], [-5.524, -3.551, -2.215]]}